Geometry, computed (isolated molecules, Å, at the energy minimum)

C=Cc1cc(C(=O)O[C@@H]2CCO[C@H](C=C)[C@@H]2Cl)c(NO)cc1N, C16H19ClN2O4

Rotational constants (GHz): 0.430, 0.121, 0.105

42
C=Cc1cc(C(=O)O[C@@H]2CCO[C@H](C=C)[C@@H]2Cl)c(NO)cc1N
H 1.965 -3.271 4.820
H -4.972 1.483 -4.741
H -1.092 2.128 -3.704
C -0.333 1.560 -1.219
H -2.827 0.396 -4.373
Cl -2.769 0.364 -0.949
N 2.458 -2.720 -0.747
H 2.492 -1.988 -1.445
H -0.538 4.011 -2.455
O 3.660 -3.466 -0.772
C -3.052 1.350 -3.909
H -1.091 -0.359 3.971
H 3.383 -4.312 -1.132
H 0.499 1.715 -1.911
H -1.759 4.671 -1.354
C 0.862 -1.023 4.434
N 2.589 -3.254 4.032
C 2.131 -2.249 0.519
O 1.246 -0.502 -1.635
C -1.960 1.912 -3.058
O 0.116 0.735 -0.144
H 3.195 -3.797 1.531
C -1.338 3.750 -1.750
C 2.547 -2.942 1.651
C 1.299 -1.115 0.671
C -4.225 1.942 -4.110
C 0.906 -0.304 -0.482
H 0.050 3.374 -0.147
C 0.895 -0.751 1.959
H 1.587 -1.149 5.232
H -0.555 -0.155 5.730
C -1.450 0.903 -2.022
H 0.278 0.128 2.071
H 2.988 -4.155 3.834
C -0.326 -0.483 4.726
H -1.077 0.014 -2.524
O -2.389 3.105 -2.449
H -4.457 2.886 -3.643
C -0.789 2.877 -0.634
C 2.135 -2.558 2.923
H -1.564 2.694 0.111
C 1.284 -1.445 3.093

C=Cc1cc(C(C)(C)CC)c2cc(C)c(C(F)(F)F)cc2c1, C19H21F3

Rotational constants (GHz): 0.428, 0.178, 0.139

43
C=Cc1cc(C(C)(C)CC)c2cc(C)c(C(F)(F)F)cc2c1
C -1.050 0.633 1.715
H 2.420 -1.952 -2.795
C -0.842 -0.877 -3.082
C -3.417 1.472 1.976
H 1.804 -1.138 -4.235
C 1.532 -1.782 -3.400
H 1.321 2.165 -0.048
C -0.014 0.074 1.005
C 0.698 -0.855 -1.244
F -1.080 -2.507 -4.767
H 2.306 0.149 3.584
H 1.862 2.646 1.556
H 1.674 -2.125 0.783
C 1.344 -0.140 1.689
F -2.410 -0.820 -4.843
C 0.449 -1.162 -2.561
H 1.214 -2.736 -3.818
H -2.783 -0.107 -2.681
C -0.261 -0.271 -0.375
C 2.145 2.093 0.660
H -2.468 1.674 3.865
C 1.687 -1.636 1.753
C 1.327 0.341 3.145
C -3.358 1.811 3.267
C -1.543 -0.008 -0.927
H 0.589 -0.199 3.737
H 1.125 1.408 3.233
H 2.764 0.141 0.050
H 1.682 -1.085 -0.874
C -1.802 -0.320 -2.281
H -4.217 2.239 3.762
C -2.566 0.564 -0.138
H -4.345 1.637 1.440
C -1.171 -1.192 -4.512
H -3.535 0.745 -0.587
F -0.340 -0.577 -5.367
C 2.474 0.639 0.973
H 2.682 -1.765 2.184
H 3.351 0.593 1.624
H 3.008 2.593 0.223
C -2.339 0.884 1.175
H -0.890 0.909 2.744
H 0.973 -2.156 2.392

C=Cc1cc([C@@H](C)[C@@]2(S(N)(=O)=O)C[C@@H]3[C@H](SCO[C@H]3F)[C@H]2Cl)sn1, C14H18ClFN2O3S3

Rotational constants (GHz): 0.214, 0.175, 0.141

42
C=Cc1cc([C@@H](C)[C@@]2(S(N)(=O)=O)C[C@@H]3[C@H](SCO[C@H]3F)[C@H]2Cl)sn1
C 0.905 1.019 1.056
C -1.912 0.658 -3.289
H 4.328 4.200 -1.784
H 2.154 4.834 -0.879
H -0.162 0.553 -1.138
H -2.248 -1.568 1.211
S -0.304 2.228 1.251
C 1.667 2.939 0.019
H -0.150 -4.599 0.134
O -3.066 0.329 -2.554
O 1.354 -3.327 1.694
H -2.528 1.345 -0.847
C 2.542 3.834 -0.736
F -4.074 0.106 -0.612
C 3.732 3.488 -1.234
H 0.010 -2.465 -1.026
H -2.252 -1.666 -1.164
C 0.836 -0.373 1.638
H -2.206 0.725 -4.331
S -0.587 -0.583 -3.186
H 1.089 0.498 3.581
S -0.022 -2.951 1.629
C 0.475 -0.277 3.126
C -1.574 -0.864 0.731
H -0.571 -0.009 3.271
H -1.507 1.618 -2.955
H -1.572 -4.398 1.008
H 2.846 1.056 0.113
C 1.942 1.585 0.367
C -2.856 0.348 -1.170
O -0.846 -2.919 2.796
C 0.330 -1.488 -0.675
H 0.655 -1.213 3.645
C -0.510 -0.451 -1.393
H -1.700 0.086 1.249
C -1.875 -0.722 -0.765
N 0.495 3.403 0.426
C -0.092 -1.326 0.820
N -0.790 -3.942 0.561
H 4.139 2.494 -1.109
Cl 2.067 -1.418 -1.032
H 1.840 -0.788 1.555

C=Cc1cc([C@@H](C)CC(C)(C)C)sc1P(C)C, C15H25PS

Rotational constants (GHz): 0.543, 0.235, 0.217

42
C=Cc1cc([C@@H](C)CC(C)(C)C)sc1P(C)C
H -0.645 -4.549 1.264
H 0.690 -4.183 2.363
H -1.036 4.891 0.169
C 1.166 0.642 -1.143
H 1.570 -2.025 2.504
H 1.596 -2.442 -0.838
H 2.528 -0.886 0.523
H -4.384 2.739 -0.657
P -2.060 3.159 -1.189
C 0.293 -2.627 0.897
H -3.608 1.296 -1.319
H -0.509 2.631 -3.465
S -0.377 1.389 0.739
H -3.335 1.743 0.377
H 1.670 0.881 2.858
C 1.325 -3.181 -0.083
H 2.234 -3.491 0.437
H 0.112 -1.065 2.373
H -0.678 -1.362 -0.602
H 0.922 -4.052 -0.602
H 0.993 1.707 -5.117
H -0.871 -3.381 2.568
C -0.159 -3.752 1.829
C 2.418 0.420 2.212
H 3.064 -0.202 2.831
H 1.963 0.148 -1.679
C 1.744 -0.422 1.126
C -3.479 2.131 -0.632
C 1.055 1.390 -4.087
C -1.943 4.295 0.252
C 0.962 0.451 0.191
H -1.383 -2.968 -0.418
H 1.807 0.651 -3.844
C 0.229 1.898 -3.166
C 0.231 1.539 -1.749
C -0.684 2.031 -0.838
C 0.910 -1.531 1.784
C -0.931 -2.134 0.123
H -1.682 -1.728 0.802
H 3.016 1.215 1.770
H -2.799 4.968 0.232
H -1.934 3.763 1.204

C=Cc1cc([C@@H](C)CCl)c(/C=C/Cl)cc1OC, C14H16Cl2O

Rotational constants (GHz): 0.384, 0.256, 0.160

33
C=Cc1cc([C@@H](C)CCl)c(/C=C/Cl)cc1OC
H 0.057 -1.141 2.488
H 3.416 -1.413 3.567
H 4.458 2.022 -1.461
Cl -3.680 -0.447 -3.080
C -2.440 -1.879 1.824
H -3.046 -0.133 0.880
H -1.678 -2.595 2.093
C 0.240 -0.649 1.546
H 3.918 0.223 0.058
C 0.653 0.714 -0.810
C 2.430 -1.277 3.136
H -0.776 1.516 -3.116
C 3.428 1.804 -1.218
H 1.977 -2.251 2.947
C -1.533 1.803 -2.384
Cl -4.024 -2.334 2.329
C -0.855 -0.334 0.732
C -2.202 -0.755 1.147
H -2.673 0.971 -0.796
H -2.357 -1.425 -1.418
C -2.179 -0.616 -2.120
O 2.629 -0.564 1.930
C 1.757 0.408 -0.018
H 1.804 -0.712 3.829
H 0.835 1.230 -1.741
C -0.652 0.371 -0.466
C 3.121 0.798 -0.393
C 1.531 -0.296 1.177
H -1.188 2.696 -1.865
H -1.391 -0.905 -2.812
H 2.672 2.441 -1.656
C -1.810 0.677 -1.398
H -2.440 2.048 -2.931